Reaction enthalpies from bond strengths (calculated, gas phase, 298.15 K, bond dissociation enthalpies in kcal/mol, from a machine-learned potential, ±0.5 kcal/mol)

O=[N+]([O-])CSCCl + N -> NC[N+](=O)[O-] + SCCl: ΔH 4.0 kcal/mol
  broken: C-S in O=[N+]([O-])CSCCl 73.2, N-H in N 107.2
  formed: C-N in NC[N+](=O)[O-] 89.0, S-H in SCCl 87.4